Effects of one substituent, computed (gas phase, 298.15 K, ±2 kJ/mol)

Bond dissociation enthalpy

substituent,molecule,product,bond dissociation enthalpy (kJ/mol)
mercapto,FC(F)CO[SiH2]S,FC(F)CO[SiH]S + [H],384
chloro,FC(F)CO[SiH2]Cl,FC(F)CO[SiH]Cl + [H],391
H,FC(F)CO[SiH3],FC(F)CO[SiH2] + [H],390
cyclobutyl,FC(F)CO[SiH2]C1CCC1,FC(F)CO[SiH]C1CCC1 + [H],390
4-cyanophenyl,N#Cc1ccc([SiH2]OCC(F)F)cc1,N#Cc1ccc([SiH]OCC(F)F)cc1 + [H],390
nitro,O=[N+]([O-])[SiH2]OCC(F)F,O=[N+]([O-])[SiH]OCC(F)F + [H],394

Deprotonation enthalpy

substituent,molecule,product,deprotonation enthalpy (kJ/mol)
carboxy,CC(=O)CNC(=O)NCC(=O)O,CC(=O)CNC(=O)N[CH-]C(=O)O,1496
methoxycarbonyl,COC(=O)CNC(=O)NCC(C)=O,COC(=O)[CH-]NC(=O)NCC(C)=O,1465
nitro,CC(=O)CNC(=O)NC[N+](=O)[O-],CC(=O)CNC(=O)N[CH-][N+](=O)[O-],1422
carbamoyl,CC(=O)CNC(=O)NCC(N)=O,CC(=O)CNC(=O)N[CH-]C(N)=O,1512
methylsulfonyl,CC(=O)CNC(=O)NCS(C)(=O)=O,CC(=O)CNC(=O)N[CH-]S(C)(=O)=O,1461
formyl,CC(=O)CNC(=O)NCC=O,CC(=O)CNC(=O)N[CH-]C=O,1466
cyano,CC(=O)CNC(=O)NCC#N,CC(=O)CNC(=O)N[CH-]C#N,1492

Proton affinity

substituent,molecule,product,proton affinity (kJ/mol)
methoxy,COC(Nc1ccncc1)C(=O)O,COC([NH2+]c1ccncc1)C(=O)O,866
2-furyl,O=C(O)C(Nc1ccncc1)c1ccco1,O=C(O)C([NH2+]c1ccncc1)c1ccco1,891
methyl,CC(Nc1ccncc1)C(=O)O,CC([NH2+]c1ccncc1)C(=O)O,881
acetyl,CC(=O)C(Nc1ccncc1)C(=O)O,CC(=O)C([NH2+]c1ccncc1)C(=O)O,885
allyl,C=CCC(Nc1ccncc1)C(=O)O,C=CCC([NH2+]c1ccncc1)C(=O)O,898
H,O=C(O)CNc1ccncc1,O=C(O)C[NH2+]c1ccncc1,865